## Conformers of O=S(=O)(N[C@H]1SCC[C@H]2CCSC[C@H]21)C1NCCN1, calculated (gas phase, atoms numbered as in the SMILES, hydrogens last, ±0.4 kJ/mol)

conformer	shape	energy above the lowest (kJ/mol)
1	O1-S2-N4-C5 -28°; S2-N4-C5-S6 162°; O1-S2-C15-N16 -74°	0.00
2	O1-S2-N4-C5 -24°; S2-N4-C5-S6 73°; O1-S2-C15-N16 63°	6.06
3	O1-S2-N4-C5 53°; S2-N4-C5-S6 101°; O1-S2-C15-N16 92°; hydrogen bond N19-H···O1 2.17 Å	10.29
4	O1-S2-N4-C5 -153°; S2-N4-C5-S6 93°; O1-S2-C15-N16 71°	11.81
5	O1-S2-N4-C5 169°; S2-N4-C5-S6 78°; O1-S2-C15-N16 -69°	15.46